**Calculated conformers of C=C(C)C/C(O)=C/CC#N (gas phase, atoms numbered as in the SMILES, hydrogens last, machine-learned potential, ±0.1 kcal/mol)**

conformer: shape, ΔE (kcal/mol)
1: C1-C2-C4-C5 106°; C2-C4-C5-O6 -53°; C4-C5-O6-H18 16°; C5-C7-C8-C9 125°, 0.00
2: C1-C2-C4-C5 108°; C2-C4-C5-O6 -52°; C4-C5-O6-H18 12°; C5-C7-C8-C9 -124°, 0.29
3: C1-C2-C4-C5 -18°; C2-C4-C5-O6 -60°; C4-C5-O6-H18 24°; C5-C7-C8-C9 123°, 1.62
4: C1-C2-C4-C5 -15°; C2-C4-C5-O6 -60°; C4-C5-O6-H18 20°; C5-C7-C8-C9 -123°, 1.79